Calculated reaction thermochemistry (gas phase, 298.15 K, from a machine-learned potential, ±0.8 kcal/mol)

reaction	reaction enthalpy (kcal/mol)	Gibbs energy of reaction (kcal/mol)
CC(C)(C)c1cccc(C(=O)NC[N+](=O)[O-])c1 + chlorine, ClCl → CC(C)(C)c1cccc(C(=O)NC(Cl)[N+](=O)[O-])c1 + hydrogen chloride, Cl	-23.9	-23.4
C=CCOC(c1nnsc1OCC)C1CCCCN1 + methane, C → C=CCOCC1CCCCN1 + CCOc1snnc1C	3.4	0.1
O=C1CCC(O)CC1Cc1ccccc1 + hydrogen, [H][H] → OC1CCC(O)C(Cc2ccccc2)C1	-14.8	-5.7
CC(=O)Oc1cccc(C(=O)OCS(C)(=O)=O)c1 + methane, C → ethane, CC + CS(=O)(=O)COC(=O)c1cccc(OC=O)c1	10.5	10.3
CCCC(=S)OCc1ccc(C(F)(F)F)cc1 + nitric acid, O[N+](=O)[O-] → CCCC(=S)OCc1ccc(C(F)(F)F)c([N+](=O)[O-])c1 + water, O	-22.6	-20.5
C=Cc1ccc(S(C)(=O)=O)nc1 + water, O → CS(=O)(=O)c1ccc(CCO)cn1	-7.3	3.8
C=C(C)C(=O)CC=O + water, O → CC(C)(O)C(=O)CC=O	-12.7	-0.7
CC(=O)Oc1ccnc(Br)n1 + nitric acid, O[N+](=O)[O-] → CC(=O)Oc1nc(Br)ncc1[N+](=O)[O-] + water, O	-22.4	-20.6
CS(=O)(=O)CNC(=O)c1cccc(CO)c1 → CS(=O)(=O)CNC(=O)c1cccc(C=O)c1 + hydrogen, [H][H]	14.5	6.2
CCCC=CC(=O)CF + methane, C → ethane, CC + CCC=CC(=O)CF	2.6	2.1
CC(=O)Oc1nc(C2CC2)c[nH]1 + nitric acid, O[N+](=O)[O-] → CC(=O)Oc1nc(C2CC2)c([N+](=O)[O-])[nH]1 + water, O	-29.9	-28.3
C#CCC(O)C(O)Oc1ccccc1 + chlorine, ClCl → C#CCC(O)C(O)Oc1ccc(Cl)cc1 + hydrogen chloride, Cl	-29.0	-28.4